Reaction energies (calculated, gas phase, 298.15 K, from a machine-learned potential, ±4 kJ/mol)

reaction: type, ΔH (kJ/mol), ΔG (kJ/mol)
CC(C)c1cnc(CN)cn1 + ClCl ⇌ CC(C)c1cnc(CN)c(Cl)n1 + Cl: chlorination of the aromatic ring, -131.2, -129.0
CC(C)c1cnc(CN)cn1 + O[N+](=O)[O-] ⇌ CC(C)c1cnc(CN)c([N+](=O)[O-])n1 + O: nitration of the aromatic ring with nitric acid, -113.9, -106.5
O=C(Nc1csnn1)c1cccc2c1NCC2 + O ⇌ Nc1csnn1 + O=C(O)c1cccc2c1NCC2: hydrolysis of the C(=O)-N bond, 14.5, 6.5
O=C(Nc1csnn1)c1cccc2c1NCC2 + ClCl ⇌ O=C(Nc1nnsc1Cl)c1cccc2c1NCC2 + Cl: chlorination of the aromatic ring, -80.2, -77.2